Reaction thermochemistry, calculated (isolated molecules, 298.15 K, ±3 kJ/mol)

reaction	ΔH (kJ/mol)	ΔG (kJ/mol)
O=c1ccn(-c2ccc(C(F)(F)F)cc2[N+](=O)[O-])cc1 + O -> O=c1ccn(-c2ccc(C(F)(F)F)cc2)cc1 + O[N+](=O)[O-]	88.7	82.1
O=c1ccn(-c2ccc(C(F)(F)F)cc2)cc1Cl + Cl -> O=c1ccn(-c2ccc(C(F)(F)F)cc2)cc1 + ClCl	112.6	109.9
O=c1ccn(-c2ccc(F)cc2)cc1Cl + Cl -> O=c1ccn(-c2ccc(F)cc2)cc1 + ClCl	113.3	112.6
O=c1ccn(-c2ccc(F)cc2)c([N+](=O)[O-])c1 + O -> O=c1ccn(-c2ccc(F)cc2)cc1 + O[N+](=O)[O-]	86.6	82.6
O=c1ccn(-c2ccccc2)c(Cl)c1 + Cl -> O=c1ccn(-c2ccccc2)cc1 + ClCl	105.9	105.5
O=c1ccn(-c2cccc(Cl)c2)cc1 + Cl -> O=c1ccn(-c2ccccc2)cc1 + ClCl	119.1	118.5
O=c1ccn(-c2cccs2)c(Cl)c1 + Cl -> O=c1ccn(-c2cccs2)cc1 + ClCl	108.5	106.0
O=c1ccn(-c2cc(Cl)cs2)cc1 + Cl -> O=c1ccn(-c2cccs2)cc1 + ClCl	112.3	109.9